Bonds broken and formed, computed (isolated molecules, 298.15 K, bond dissociation enthalpies in kcal/mol, machine-learned potential, ±0.4 kcal/mol)

CC(Br)C1CC1 + Cl (hydrogen chloride) -> CC(Cl)(Br)C1CC1 + [H][H] (hydrogen); broken C-H in CC(Br)C1CC1 96.0, Cl-H in Cl (hydrogen chloride) 103.0; formed C-Cl in CC(Cl)(Br)C1CC1 78.3, H-H in [H][H] (hydrogen) 104.1; ΔH 199.0 - 182.4 = 16.6 kcal/mol